**Calculated molecules in contact (isolated molecules, best geometry found, against the relaxed molecules far apart, ±0.004 eV)**

| pair | interaction energy (eV) | closest contact |
| --- | --- | --- |
| FCC[SiH3] with ethane (CC) | -0.080 | H···H 2.44 Å |
| hydrogen sulfide (S) with methanethiol (CS) | -0.116 | H···H 2.65 Å |
| CC=C=CBr with benzonitrile (N#Cc1ccccc1) | -0.217 | H···N 2.49 Å |
| CN(C)CC=O with acetaldehyde (CC=O) | -0.225 | O···H 2.60 Å |
| FC(F)[C@@H]1C=N1 with ethylene oxide (C1CO1) | -0.229 | H···O 2.26 Å |
| FCCCCBr with phenol (Oc1ccccc1) | -0.241 | H···O 2.54 Å |
| hydrogen bromide (Br) with dimethyl sulfone (CS(C)(=O)=O) | -0.281 | H···O 1.90 Å |
| NS(=O)(=O)CF with ethanol (CCO) | -0.418 | H···O 1.91 Å |
| N[C@@H]1CC(=O)N1 with methanol (CO) | -0.432 | O···H 1.90 Å |
| On1cccc1 with pyrrole (c1cc[nH]c1) | -0.446 | H···C 2.43 Å |
| O=C(O)[C@@H]1C=N1 with acetone (CC(C)=O) | -0.448 | H···O 1.74 Å |
| cyanide ([C-]#N) with nitromethane (C[N+](=O)[O-]) | -0.662 | N···H 2.49 Å |

19
FCC[SiH3] and CC, interaction energy -0.080 eV
F -0.13 0.07 2.20
C -0.41 -0.99 1.35
C -1.43 -0.58 0.32
Si -1.79 -1.93 -0.93
H -0.78 -1.81 1.97
H 0.53 -1.29 0.89
H -1.06 0.30 -0.22
H -2.36 -0.29 0.81
H -2.24 -3.16 -0.24
H -2.84 -1.48 -1.86
H -0.57 -2.24 -1.70
C 2.01 1.02 -0.41
C 1.26 2.33 -0.23
H 2.27 0.59 0.55
H 1.40 0.29 -0.96
H 2.93 1.16 -0.98
H 0.97 2.76 -1.19
H 1.88 3.07 0.28
H 0.36 2.19 0.36

9
S and CS, interaction energy -0.116 eV
S 2.17 -0.84 -1.29
H 1.59 -1.44 -2.33
H 1.18 -1.19 -0.46
C -0.60 1.02 0.76
S -0.99 -0.72 1.11
H -0.10 1.12 -0.20
H 0.08 1.34 1.54
H -1.50 1.63 0.79
H -1.82 -0.91 0.08

23
CC=C=CBr and N#Cc1ccccc1, interaction energy -0.217 eV
C 2.10 3.14 -2.11
C 1.03 2.21 -1.59
C 0.53 1.22 -2.28
C 0.03 0.25 -2.98
Br 0.79 -1.50 -2.95
H 2.96 3.11 -1.44
H 2.41 2.85 -3.11
H 1.73 4.16 -2.13
H 0.65 2.39 -0.59
H -0.83 0.32 -3.63
N -0.22 2.19 1.74
C -0.44 1.05 1.76
C -0.69 -0.36 1.77
C -1.30 -0.96 2.87
C -1.54 -2.33 2.86
C -1.18 -3.09 1.75
C -0.58 -2.49 0.65
C -0.33 -1.12 0.65
H -1.58 -0.36 3.72
H -2.01 -2.80 3.71
H -1.37 -4.15 1.74
H -0.30 -3.08 -0.21
H 0.14 -0.65 -0.20